Proton affinities (calculated, isolated molecules, 298.15 K, ±1.8 kJ/mol)

O=C(O)NC1CC1

ion formed	atom	proton affinity (kJ/mol)
OC(=[OH+])NC1CC1	O	859

O=C(O)NCCO

ion formed	atom	proton affinity (kJ/mol)
OCCNC(O)=[OH+]	O	892

O=C(O)NCCl

ion formed	atom	proton affinity (kJ/mol)
OC(=[OH+])NCCl	O	815
O=C([OH2+])NCCl	O	702

O=C(O)NCO

ion formed	atom	proton affinity (kJ/mol)
OCNC(O)=[OH+]	O	841
O=C([OH2+])NCO	O	736

O=C(O)NCl

ion formed	atom	proton affinity (kJ/mol)
OC(=[OH+])NCl	O	803
O=C([OH2+])NCl	O	676

O=C(O)Nc1ccco1

ion formed	atom	proton affinity (kJ/mol)
OC(=[OH+])Nc1ccco1	O	842
O=C([OH2+])Nc1ccco1	O	723